A relaxed molecule: calculated positions (Å); atoms in the order of the SMILES, hydrogens last

O=CC[C@H](Br)C(=O)O:

Bonds of each atom but hydrogen, with their lengths:
O1: C2 1.206
C2: O1 1.206, C3 1.506, H9 1.103
C3: C2 1.506, C4 1.509, H10 1.091, H11 1.091
C4: C3 1.509, Br5 1.949, C6 1.512, H12 1.084
Br5: C4 1.949
C6: C4 1.512, O7 1.201, O8 1.339
O7: C6 1.201
O8: C6 1.339, H13 0.967

Angles: O1–C2–C3 123°, C2–C3–C4 111°, C3–C4–Br5 110°, C3–C4–C6 112°, Br5–C4–C6 107°, C4–C6–O7 124°, C4–C6–O8 112°, O7–C6–O8 124°

13
O=CC[C@H](Br)C(=O)O
O -1.456 1.506 0.441
C -1.056 1.371 -0.689
C 0.190 0.602 -1.040
C 0.800 -0.030 0.187
Br 2.498 -0.870 -0.269
C -0.088 -1.115 0.753
O -0.927 -1.697 0.121
O 0.184 -1.352 2.042
H -1.594 1.826 -1.538
H 0.896 1.285 -1.514
H -0.066 -0.161 -1.777
H 1.029 0.696 0.959
H -0.405 -2.065 2.324